**Effects of one substituent (calculated, gas phase)**

**Length of the C-C bond**

substituent: molecule, length of the C-C bond (Å)
hydroxymethyl: CC(C)(C)COC(=O)CCO, 1.505
mercapto: CC(C)(C)COC(=O)CS, 1.505
carboxy: CC(C)(C)COC(=O)CC(=O)O, 1.505
cyclopropyl: CC(C)(C)COC(=O)CC1CC1, 1.505
phosphono: CC(C)(C)COC(=O)CP(=O)(O)O, 1.506
carbamoyl: CC(C)(C)COC(=O)CC(N)=O, 1.507
formyl: CC(C)(C)COC(=O)CC=O, 1.507
ethyl: CCCC(=O)OCC(C)(C)C, 1.507
difluoromethyl: CC(C)(C)COC(=O)CC(F)F, 1.508
hydroxy: CC(C)(C)COC(=O)CO, 1.509
fluoro: CC(C)(C)COC(=O)CF, 1.512
trifluoromethyl: CC(C)(C)COC(=O)CC(F)(F)F, 1.513

substituent: molecule, length of the C-C bond (Å)
nitro: Nc1cccc(C(=O)NC[N+](=O)[O-])c1, 1.490
chloro: Nc1cccc(C(=O)NCCl)c1, 1.494
fluoro: Nc1cccc(C(=O)NCF)c1, 1.495
acetamido: CC(=O)NCNC(=O)c1cccc(N)c1, 1.495
ethynyl: C#CCNC(=O)c1cccc(N)c1, 1.495
formyl: Nc1cccc(C(=O)NCC=O)c1, 1.495
methoxycarbonyl: COC(=O)CNC(=O)c1cccc(N)c1, 1.496
methylthio: CSCNC(=O)c1cccc(N)c1, 1.497
phenyl: Nc1cccc(C(=O)NCc2ccccc2)c1, 1.498
isopropyl: CC(C)CNC(=O)c1cccc(N)c1, 1.498
carboxy: Nc1cccc(C(=O)NCC(=O)O)c1, 1.498
cyclopropyl: Nc1cccc(C(=O)NCC2CC2)c1, 1.499

**Length of the C:C bond**

substituent: molecule, length of the C:C bond (Å)
fluoro: Fc1csc(C2CC2)n1, 1.358
bromo: Brc1csc(C2CC2)n1, 1.360
nitro: O=[N+]([O-])c1csc(C2CC2)n1, 1.360
chloro: Clc1csc(C2CC2)n1, 1.360
benzyl: c1ccc(Cc2csc(C3CC3)n2)cc1, 1.362
isopropyl: CC(C)c1csc(C2CC2)n1, 1.363
ethyl: CCc1csc(C2CC2)n1, 1.363
acetoxy: CC(=O)Oc1csc(C2CC2)n1, 1.363
cyclopropyl: c1sc(C2CC2)nc1C1CC1, 1.364
methylthio: CSc1csc(C2CC2)n1, 1.366
amino: Nc1csc(C2CC2)n1, 1.367
dimethylamino: CN(C)c1csc(C2CC2)n1, 1.372